## Computed tautomeric equilibria (gas phase, 298.15 K, ±0.3 to 0.7 kcal/mol)

tautomer A: tautomer B, ΔH (A to B) (kcal/mol), ΔG (A to B) (kcal/mol), B at equilibrium (%)
CC(C)(C)C=C(O)OP(=O)(O)O: CC(C)(C)CC(=O)OP(=O)(O)O, -23.8, -23.1, >99
C=CC=CCC=CC(=C)O: C=CCC=C=CCC(C)=O, 5.6, 5.1, <1
C=CCC=CC=CC(C)=O: C=CCC=C=CCC(C)=O, 17.9, 17.5, <1
C=CC=CCC=CC(C)=O: C=CCC=C=CCC(C)=O, 17.4, 16.8, <1
C=CC=CC=CCC(C)=O: C=CCC=C=CCC(C)=O, 20.5, 20.1, <1
C=C(O)N(C)CC=C(O)O: CC(=O)N(C)CCC(=O)O, -46.6, -47.9, >99
CC(=O)N(C)CC=C(O)O: CC(=O)N(C)CCC(=O)O, -17.4, -18.3, >99
C=C(O)N(C)CCC(=O)O: CC(=O)N(C)CCC(=O)O, -25.1, -25.4, >99
CN(C)C=CO: CN(C)CC=O, -4.1, -4.4, >99
CS(=O)(=O)c1ncc(C(=N)O)cn1: CS(=O)(=O)c1ncc(C(N)=O)cn1, -11.6, -11.9, >99
OC=C(O)C(O)Oc1ccccc1: O=C(CO)C(O)Oc1ccccc1, -7.5, -7.8, >99
OCC(O)=C(O)Oc1ccccc1: O=C(CO)C(O)Oc1ccccc1, -11.5, -11.8, >99
O=CC(O)C(O)Oc1ccccc1: O=C(CO)C(O)Oc1ccccc1, -0.3, -1.0, 85
O=C(Oc1ccccc1)C(O)CO: O=C(CO)C(O)Oc1ccccc1, 11.0, 10.9, <1
N#CC1=CSCC1=S: N#Cc1cscc1S, -11.4, -11.9, >99
OC(=C1CC1)C(O)OCCc1ccccc1: O=C(OCCc1ccccc1)C(O)C1CC1, -35.0, -35.1, >99
OC(OCCc1ccccc1)=C(O)C1CC1: O=C(OCCc1ccccc1)C(O)C1CC1, -26.4, -26.8, >99
O=C(C1CC1)C(O)OCCc1ccccc1: O=C(OCCc1ccccc1)C(O)C1CC1, -11.6, -11.0, >99
CCC(O)=C(O)OCN: CCC(O)C(=O)OCN, -27.3, -26.6, >99
CC=C(O)C(O)OCN: CCC(O)C(=O)OCN, -25.6, -24.7, >99
CCC(=O)C(O)OCN: CCC(O)C(=O)OCN, -14.8, -13.9, >99
C=C(O)Oc1cnc([N+](=O)[O-])nc1: CC(=O)Oc1cnc([N+](=O)[O-])nc1, -25.4, -26.1, >99
C=C(O)Nc1nc2ccc(Br)cc2[nH]1: CC(=O)Nc1nc2ccc(Br)cc2[nH]1, -25.6, -25.9, >99
CC(=O)N=c1[nH]c2ccc(Br)cc2[nH]1: CC(=O)Nc1nc2ccc(Br)cc2[nH]1, -4.2, -4.4, >99
C=C(O)Nc1nc2cc(Br)ccc2[nH]1: CC(=O)Nc1nc2ccc(Br)cc2[nH]1, -25.6, -25.8, >99
C=C(O)N=c1[nH]c2ccc(Br)cc2[nH]1: CC(=O)Nc1nc2ccc(Br)cc2[nH]1, -29.1, -29.4, >99
CC(O)=C1CCCC(=[N+]([O-])O)O1: CC(=O)C1CCCC([N+](=O)[O-])O1, -22.1, -21.8, >99
CC(O)=C1CCCC([N+](=O)[O-])O1: CC(=O)C1CCCC([N+](=O)[O-])O1, -7.4, -7.7, >99
C=C(O)C1CCCC(=[N+]([O-])O)O1: CC(=O)C1CCCC([N+](=O)[O-])O1, -23.9, -24.7, >99
CC(=O)C1CCCC(=[N+]([O-])O)O1: CC(=O)C1CCCC([N+](=O)[O-])O1, -14.6, -14.5, >99